**Computed proton affinities (isolated molecules, 298.15 K, machine-learned potential, ±2 kJ/mol)**

COCC(CBr)OC(C)=O

ion formed: atom; proton affinity (kJ/mol)
- COCC(CBr)OC(C)=[OH+]: O; 876.9
- COCC(CBr)[OH+]C(C)=O: O; 790.0

O=Cc1ccnc(C=O)n1

- O=Cc1ccnc(C=O)[nH+]1: N; 869.5
- O=Cc1cc[nH+]c(C=O)n1: N; 868.4
- O=Cc1ccnc(C=[OH+])n1: O; 802.7
- O=Cc1nccc(C=[OH+])n1: O; 784.7

N#Cc1ccc(C2C=CCCC2)cc1

- [NH+]#Cc1ccc(C2C=CCCC2)cc1: N; 831.3

COc1ccc(-c2ccc(C3CC3)s2)cc1

- C[OH+]c1ccc(-c2ccc(C3CC3)s2)cc1: O; 796.8

O=C(OCCO)c1cccc(Cl)c1

- OCCOC(=[OH+])c1cccc(Cl)c1: O; 878.3
- O=C([OH+]CCO)c1cccc(Cl)c1: O; 772.6

CC(=O)NCCOC(F)(F)F

- CC(=[OH+])NCCOC(F)(F)F: O; 883.6